# Computed bond strengths (gas phase, 298.15 K, from a machine-learned potential, ±0.5 kcal/mol)

## C=C(C)C(Cl)CBr

| bond | radicals formed | bond dissociation enthalpy (kcal/mol) |
| --- | --- | --- |
| C-Cl | C=C(C)[CH]CBr + chlorine atom ([Cl]) | 69.8 |
| C-Br | [CH2]C(Cl)C(=C)C + bromine atom ([Br]) | 70.5 |
| C-C | C=C(C)[CH]Cl + [CH2]Br | 75.5 |
| C-H | C=C(C)[C](Cl)CBr + hydrogen atom ([H]) | 84.4 |
| C-H | [CH2]C(=C)C(Cl)CBr + hydrogen atom ([H]) | 89.9 |
| C-C | C=[C]C + Cl[CH]CBr | 94.9 |
| C-H | C=C(C)C(Cl)[CH]Br + hydrogen atom ([H]) | 100.1 |
| C-C | C=[C]C(Cl)CBr + methyl radical ([CH3]) | 100.8 |
| C-H | [CH]=C(C)C(Cl)CBr + hydrogen atom ([H]) | 112.6 |

## CCC1CCN(C(F)(F)F)C(=O)C1

| bond | radicals formed | bond dissociation enthalpy (kcal/mol) |
| --- | --- | --- |
| C-C | ethyl radical ([CH2]C) + O=C1C[CH]CCN1C(F)(F)F | 88.6 |
| C-C | methyl radical ([CH3]) + [CH2]C1CCN(C(F)(F)F)C(=O)C1 | 89.9 |
| C-H | CCC1[CH]C(=O)N(C(F)(F)F)CC1 + hydrogen atom ([H]) | 93.5 |
| C-H | CCC1C[CH]N(C(F)(F)F)C(=O)C1 + hydrogen atom ([H]) | 93.8 |
| C-H | CC[C]1CCN(C(F)(F)F)C(=O)C1 + hydrogen atom ([H]) | 97.3 |
| C-N | CCC1CC[N]C(=O)C1 + F[C](F)F | 98.9 |
| C-H | C[CH]C1CCN(C(F)(F)F)C(=O)C1 + hydrogen atom ([H]) | 99.0 |
| C-H | CCC1[CH]CN(C(F)(F)F)C(=O)C1 + hydrogen atom ([H]) | 100.1 |
| C-H | [CH2]CC1CCN(C(F)(F)F)C(=O)C1 + hydrogen atom ([H]) | 101.3 |
| C-F | CCC1CCN([C](F)F)C(=O)C1 + fluorine atom ([F]) | 124.4 |

## C=CCOC=COc1ccccc1

| bond | radicals formed | bond dissociation enthalpy (kcal/mol) |
| --- | --- | --- |
| C-O | allyl radical ([CH2]C=C) + [O]C=COc1ccccc1 | 41.5 |
| C-O | C=CCOC=C[O] + phenyl radical ([c]1ccccc1) | 70.0 |
| C-O | [CH]=COCC=C + phenoxy radical ([O]c1ccccc1) | 76.7 |
| C-H | C=C[CH]OC=COc1ccccc1 + hydrogen atom ([H]) | 83.1 |
| C-C | vinyl radical ([CH]=C) + [CH2]OC=COc1ccccc1 | 99.1 |
| C-O | C=CC[O] + [CH]=COc1ccccc1 | 99.8 |
| C-H | C=CCOC=[C]Oc1ccccc1 + hydrogen atom ([H]) | 108.8 |
| C-H | C=[C]COC=COc1ccccc1 + hydrogen atom ([H]) | 109.2 |
| C-H | C=CCO[C]=COc1ccccc1 + hydrogen atom ([H]) | 110.1 |
| C-H | [CH]=CCOC=COc1ccccc1 + hydrogen atom ([H]) | 111.5 |
| C-H | C=CCOC=COc1c[c]ccc1 + hydrogen atom ([H]) | 112.7 |
| C-H | C=CCOC=COc1cc[c]cc1 + hydrogen atom ([H]) | 113.6 |
| C-H | C=CCOC=COc1[c]cccc1 + hydrogen atom ([H]) | 113.9 |

## C[Si](C)(C)C1C=COC1

| bond | radicals formed | bond dissociation enthalpy (kcal/mol) |
| --- | --- | --- |
| C-Si | C[Si](C)C + [CH]1C=COC1 | 71.8 |
| C-H | C[Si](C)(C)[C]1C=COC1 + hydrogen atom ([H]) | 77.4 |
| C-H | C[Si](C)(C)C1[CH]OC=C1 + hydrogen atom ([H]) | 91.3 |
| C-Si | methyl radical ([CH3]) + C[Si](C)C1C=COC1 | 92.4 |
| C-H | [CH2][Si](C)(C)C1C=COC1 + hydrogen atom ([H]) | 101.2 |
| C-H | C[Si](C)(C)C1C=[C]OC1 + hydrogen atom ([H]) | 116.2 |
| C-H | C[Si](C)(C)C1[C]=COC1 + hydrogen atom ([H]) | 118.0 |